Electron affinities of radicals (computed, gas phase, 298.15 K, from a machine-learned potential, ±0.02 eV):

radical	anion	electron affinity (eV)
[O]C(=O)c1cnc[nH]1	O=C([O-])c1cnc[nH]1	3.947
O=C(O)C1=CN=C[N]1	O=C(O)c1cnc[n-]1	3.345